Deprotonation enthalpies, computed (isolated molecules, 298.15 K, ±0.02 eV)

ON=Cc1ncsn1

| ion formed | atom | deprotonation enthalpy (eV) |
| --- | --- | --- |
| [O-]N=Cc1ncsn1 | O | 15.093 |

CSc1cnccc1N

| ion formed | atom | deprotonation enthalpy (eV) |
| --- | --- | --- |
| CSc1cnccc1[NH-] | N | 15.291 |

CC(=S)S(C)(=O)=O

| ion formed | atom | deprotonation enthalpy (eV) |
| --- | --- | --- |
| [CH2-]S(=O)(=O)C(C)=S | C | 15.374 |

NC(=O)C1CCCC1

| ion formed | atom | deprotonation enthalpy (eV) |
| --- | --- | --- |
| [NH-]C(=O)C1CCCC1 | N | 15.610 |
| NC(=O)[C-]1CCCC1 | C | 16.259 |

CC(O)C#N

| ion formed | atom | deprotonation enthalpy (eV) |
| --- | --- | --- |
| CC([O-])C#N | O | 15.470 |
| C[C-](O)C#N | C | 16.352 |

NC(=O)CC(=O)C(=O)O

| ion formed | atom | deprotonation enthalpy (eV) |
| --- | --- | --- |
| NC(=O)[CH-]C(=O)C(=O)O | C | 13.780 |
| NC(=O)CC(=O)C(=O)[O-] | O | 14.126 |

N#CC1CCN(S)C1

| ion formed | atom | deprotonation enthalpy (eV) |
| --- | --- | --- |
| N#CC1CCN([S-])C1 | S | 14.882 |
| N#C[C-]1CCN(S)C1 | C | 15.940 |

COCNCC(C)(C)C

| ion formed | atom | deprotonation enthalpy (eV) |
| --- | --- | --- |
| COC[N-]CC(C)(C)C | N | 16.393 |

NCCC(=O)C[N+](=O)[O-]

| ion formed | atom | deprotonation enthalpy (eV) |
| --- | --- | --- |
| NCCC(=O)[CH-][N+](=O)[O-] | C | 14.263 |
| NC[CH-]C(=O)C[N+](=O)[O-] | C | 15.024 |